Bonds broken and formed, calculated (isolated molecules, 298.15 K, bond dissociation enthalpies in kcal/mol, ±0.5 kcal/mol):

CC(=O)OC1CC(=O)N(F)C1 + Cl (hydrogen chloride) -> CC(=O)OCl + O=C1CCCN1F; broken O-C in CC(=O)OC1CC(=O)N(F)C1 88.1, Cl-H in Cl (hydrogen chloride) 103.0; formed O-Cl in CC(=O)OCl 47.0, C-H in O=C1CCCN1F 99.4; ΔH 191.1 - 146.4 = 44.7 kcal/mol

COC(=O)C(CCO)CCC(C)=O + N (ammonia) -> COC(=O)C(CN)CCC(C)=O + CO (methanol); broken C-C in COC(=O)C(CCO)CCC(C)=O 85.9, N-H in N (ammonia) 107.2; formed C-N in COC(=O)C(CN)CCC(C)=O 85.2, C-H in CO (methanol) 96.0; ΔH 193.1 - 181.2 = 11.9 kcal/mol

OCCc1cn[nH]c1 + Cl (hydrogen chloride) -> OC(Cl)Cc1cn[nH]c1 + [H][H] (hydrogen); broken C-H in OCCc1cn[nH]c1 95.2, Cl-H in Cl (hydrogen chloride) 103.0; formed C-Cl in OC(Cl)Cc1cn[nH]c1 84.6, H-H in [H][H] (hydrogen) 104.1; ΔH 198.2 - 188.7 = 9.5 kcal/mol